# Geometry (computed, isolated molecules, Å, at the energy minimum)

11
C2H6BrNSi
H -1.7886 -1.5353 1.1604
H -0.1556 -2.0000 1.6979
H 1.1682 1.7520 -2.0292
H -0.5480 2.2447 -0.4449
Br -0.5609 0.4264 2.0755
N -0.3108 -1.3712 -0.2384
H 1.6889 1.6097 0.2956
H 0.4240 -0.7787 -1.9650
Si 0.6272 1.3993 -0.6984
C -0.7311 -1.3026 1.0990
C 0.1868 -0.4444 -0.9524

Structure: [SiH3]/C=N\CBr

14
C3H8ClNSi
N 0.4781 0.2718 0.2790
H 0.2776 -1.3846 -0.9271
H -1.6915 -0.3796 2.7776
H 0.6703 -0.4021 2.2237
Si 1.1745 0.6153 -2.3497
H -1.2629 1.1704 2.0146
Cl -2.6357 -0.1497 0.6469
H 0.1275 0.5833 -3.3892
C -0.0397 -0.4912 1.3987
H -0.1721 -1.5519 1.1562
C 0.5670 -0.3263 -0.8447
C -1.3532 0.0993 1.8641
H 2.3764 -0.0544 -2.8858
H 1.4838 1.9996 -1.9643

Structure: [SiH3]/C=N/CCCl